Isomers, calculated (isolated molecules, 298.15 K)

**C18H30N2O2 (±0.3 kcal/mol)**

isomer,enthalpy above the lowest of these (kcal/mol)
CC(C)[C@@]1(C)CCC[C@@H](O[C@H](CN)[C@@H]2CNc3cocc32)C1,0.0
CC(C)[C@@]1(C)CCC[C@H](O[C@@H](CN)[C@@H]2CNc3cocc32)C1,0.6
CC(C)[C@@]1(C)CCC[C@@H](O[C@H](CN)[C@H]2CNc3cocc32)C1,0.6
CC(C)[C@@]1(C)CCC[C@H](O[C@@H](CN)[C@H]2CNc3cocc32)C1,1.0

**C6H9F3O3 (±0.2 kcal/mol)**

isomer,enthalpy above the lowest of these (kcal/mol)
OC[C@@H](COC(F)(F)F)[C@H]1CO1,0.0
OC[C@@H](COC(F)(F)F)[C@@H]1CO1,0.1

**C5H9ClF2O (±0.4 kcal/mol)**

isomer,enthalpy above the lowest of these (kcal/mol)
OC[C@@H](CCl)CC(F)F,0.0
CO[C@@H](Cl)CCC(F)F,3.9
COC[C@@H](Cl)CC(F)F,8.5

**C19H21BrN4 (±0.3 kcal/mol)**

isomer,enthalpy above the lowest of these (kcal/mol)
Brc1nncn1C#C[C@@]12CCCCN[C@H]1c1ccccc1CCC2,0.0
Brc1nncn1C#C[C@@]12CCCCN[C@@H]1c1ccccc1CCC2,1.1

**C11H12F4N5OP (±0.3 kcal/mol)**

isomer,enthalpy above the lowest of these (kcal/mol)
CP(C)Cn1nc(/C=C\c2[nH]ncc2F)c(OC(F)(F)F)n1,0.0
CP(C)Cn1nc(/C=C/c2[nH]ncc2F)c(OC(F)(F)F)n1,3.3

**C14H12N6O (±0.3 kcal/mol)**

isomer,enthalpy above the lowest of these (kcal/mol)
c1cc(/N=N/c2nc3c(o2)NCCC3)c2nccnc2c1,0.0
c1cc(/N=N\c2nc3c(o2)NCCC3)c2nccnc2c1,7.5

**C5H11NO2Si (±0.4 kcal/mol)**

isomer,enthalpy above the lowest of these (kcal/mol)
C=C(C)[SiH2]OCC(N)=O,0.0
C=CC[SiH2]OCC(N)=O,1.0
NC(=O)[C@@H](C[SiH3])CC=O,17.1
CC(=O)CN(C=O)C[SiH3],29.5
O=CN(C[SiH3])C[C@@H]1CO1,58.5

**C5H4O2 (±0.17 kcal/mol)**

isomer,enthalpy above the lowest of these (kcal/mol)
C#C[C@@H]1O[C@@H]1C=O,0.0
C#C[C@@H]1O[C@H]1C=O,0.0